## Electron affinities of radicals, calculated (isolated molecules, 298.15 K, ±0.5 kcal/mol)

| radical | anion | electron affinity (kcal/mol) |
| --- | --- | --- |
| [CH2]C(=O)Oc1csc(-c2ccccc2)n1 | [CH2-]C(=O)Oc1csc(-c2ccccc2)n1 | 53.2 |
| [CH2]C(=O)Nc1nc(S)cs1 | [CH2-]C(=O)Nc1nc(S)cs1 | 55.3 |
| CC(=O)Nc1nc([S])cs1 | CC(=O)Nc1nc([S-])cs1 | 55.8 |
| CC(=O)[N]c1nc(S)cs1 | CC(=O)[N-]c1nc(S)cs1 | 71.2 |